Conformers of NS(=O)(=O)[C@@H]1CC[C@H](F)O[C@@H]1Cl (computed, isolated molecules, atoms numbered as in the SMILES, hydrogens last, from a machine-learned potential, ±0.1 kcal/mol)

| conformer | shape | relative energy (kcal/mol) |
| --- | --- | --- |
| 1 | H13-N1-S2-O3 -18°; N1-S2-C5-C6 48°; S2 on C5 equatorial; F9 on C8 axial; Cl12 on C11 axial | 0.00 |
| 2 | H13-N1-S2-O3 -117°; N1-S2-C5-C6 160°; S2 on C5 equatorial; F9 on C8 axial; Cl12 on C11 axial | 1.40 |
| 3 | H13-N1-S2-O3 -19°; N1-S2-C5-C6 53° | 4.28 |
| 4 | H13-N1-S2-O3 14°; N1-S2-C5-C6 170° | 5.05 |
| 5 | H13-N1-S2-O3 3°; N1-S2-C5-C6 -72° | 6.19 |